## Computed conformers (gas phase, atoms numbered as in the SMILES, hydrogens last, machine-learned potential, ±0.4 kJ/mol)

### CC(=O)NC(=O)CB(O)O

conformer: shape | relative energy (kJ/mol)
1: C1-C2-N4-C5 0°; C2-N4-C5-O6 0°; N4-C5-C7-B8 -144°; C5-C7-B8-O9 158°; C7-B8-O9-H17 178°; hydrogen bond O10-H···O6 1.91 Å | 0.0
2: C1-C2-N4-C5 -173°; C2-N4-C5-O6 -178°; N4-C5-C7-B8 -86°; C5-C7-B8-O9 -88°; C7-B8-O9-H17 2°; hydrogen bond O10-H···O3 1.92 Å | 11.7
3: C1-C2-N4-C5 6°; C2-N4-C5-O6 1°; N4-C5-C7-B8 -56°; C5-C7-B8-O9 -123°; C7-B8-O9-H17 -178°; hydrogen bond N4-H···O10 2.17 Å | 27.2
4: C1-C2-N4-C5 -4°; C2-N4-C5-O6 3°; N4-C5-C7-B8 85°; C5-C7-B8-O9 -31°; C7-B8-O9-H17 -180° | 29.5
5: C1-C2-N4-C5 0°; C2-N4-C5-O6 -1°; N4-C5-C7-B8 -76°; C5-C7-B8-O9 -46°; C7-B8-O9-H17 180° | 32.7

### CC(=O)NC(=O)CC#N

1: C1-C2-N4-C5 -1°; C2-N4-C5-O6 0°; N4-C5-C7-C8 3° | 0.0
2: C1-C2-N4-C5 179°; C2-N4-C5-O6 -180°; N4-C5-C7-C8 -180° | 3.2
3: C1-C2-N4-C5 178°; C2-N4-C5-O6 170°; N4-C5-C7-C8 -64° | 3.8
4: C1-C2-N4-C5 0°; C2-N4-C5-O6 -1°; N4-C5-C7-C8 180° | 9.2
5: C1-C2-N4-C5 179°; C2-N4-C5-O6 0°; N4-C5-C7-C8 1° | 18.1

### CC(=O)NC(=O)CC1CCC1

1: C1-C2-N4-C5 0°; C2-N4-C5-O6 -1°; N4-C5-C7-C8 169°; C5-C7-C8-C9 -175° | 0.0
2: C1-C2-N4-C5 1°; C2-N4-C5-O6 -1°; N4-C5-C7-C8 -93°; C5-C7-C8-C9 177° | 1.1
3: C1-C2-N4-C5 -179°; C2-N4-C5-O6 176°; N4-C5-C7-C8 -78°; C5-C7-C8-C9 -169° | 2.4
4: C1-C2-N4-C5 -1°; C2-N4-C5-O6 0°; N4-C5-C7-C8 -177°; C5-C7-C8-C9 172° | 3.4
5: C1-C2-N4-C5 0°; C2-N4-C5-O6 -3°; N4-C5-C7-C8 -95°; C5-C7-C8-C9 -47° | 7.7

### CC(=O)NC(=O)CCl

1: C1-C2-N4-C5 0°; C2-N4-C5-O6 1°; N4-C5-C7-Cl8 -1° | 0.0
2: C1-C2-N4-C5 -179°; C2-N4-C5-O6 179°; N4-C5-C7-Cl8 -179° | 9.2
3: C1-C2-N4-C5 177°; C2-N4-C5-O6 171°; N4-C5-C7-Cl8 -71° | 10.6
4: C1-C2-N4-C5 179°; C2-N4-C5-O6 1°; N4-C5-C7-Cl8 1° | 20.7